# Bond strengths (computed, isolated molecules, 298.15 K, from a machine-learned potential, ±0.5 kcal/mol)

## NC(=O)c1ccncc1C=O

bond,radicals formed,bond dissociation enthalpy (kcal/mol)
C-N,[NH2] (amino radical) + O=[C]c1ccncc1C=O,100.2
C-C,N[C]=O + O=Cc1[c]ccnc1,98.1
C-C,NC(=O)c1[c]cncc1 + [CH]=O (formyl radical),94.9
N-H,[NH]C(=O)c1ccncc1C=O + [H] (hydrogen atom),113.5
C-H,NC(=O)c1[c]cncc1C=O + [H] (hydrogen atom),113.6
C-H,NC(=O)c1c[c]ncc1C=O + [H] (hydrogen atom),108.5
C-H,NC(=O)c1ccn[c]c1C=O + [H] (hydrogen atom),106.9
C-H,NC(=O)c1ccncc1[C]=O + [H] (hydrogen atom),90.1

## CC(C)(C)C[SiH2]OC(F)(F)F

bond,radicals formed,bond dissociation enthalpy (kcal/mol)
C-C,[CH3] (methyl radical) + C[C](C)C[SiH2]OC(F)(F)F,85.0
C-C,C[C](C)C (tert-butyl radical) + [CH2][SiH2]OC(F)(F)F,84.0
C-Si,[CH2]C(C)(C)C + FC(F)(F)O[SiH2],91.2
O-Si,CC(C)(C)C[SiH2] + [O]C(F)(F)F,129.5
C-O,CC(C)(C)C[SiH2][O] + F[C](F)F,115.7
C-F,CC(C)(C)C[SiH2]O[C](F)F + [F] (fluorine atom),127.9
C-H,[CH2]C(C)(C)C[SiH2]OC(F)(F)F + [H] (hydrogen atom),102.2
C-H,CC(C)(C)[CH][SiH2]OC(F)(F)F + [H] (hydrogen atom),97.1
Si-H,CC(C)(C)C[SiH]OC(F)(F)F + [H] (hydrogen atom),94.5

## CC#CCC(CO)c1ccc(F)cc1

bond,radicals formed,bond dissociation enthalpy (kcal/mol)
C-C,[CH3] (methyl radical) + [C]#CCC(CO)c1ccc(F)cc1,125.7
C-C,[C]#CC + [CH2]C(CO)c1ccc(F)cc1,124.1
C-C,[CH2]C#CC + OC[CH]c1ccc(F)cc1,67.9
C-C,CC#CC[CH]c1ccc(F)cc1 + [CH2]O,75.9
C-O,[CH2]C(CC#CC)c1ccc(F)cc1 + [OH] (hydroxyl radical),94.8
C-C,CC#CC[CH]CO + Fc1cc[c]cc1,103.7
C-F,CC#CCC(CO)c1cc[c]cc1 + [F] (fluorine atom),126.5
C-H,[CH2]C#CCC(CO)c1ccc(F)cc1 + [H] (hydrogen atom),91.0
C-H,CC#C[CH]C(CO)c1ccc(F)cc1 + [H] (hydrogen atom),88.4
C-H,CC#CC[C](CO)c1ccc(F)cc1 + [H] (hydrogen atom),89.8
C-H,CC#CCC([CH]O)c1ccc(F)cc1 + [H] (hydrogen atom),93.9
O-H,CC#CCC(C[O])c1ccc(F)cc1 + [H] (hydrogen atom),105.1
C-H,CC#CCC(CO)c1[c]cc(F)cc1 + [H] (hydrogen atom),112.4
C-H,CC#CCC(CO)c1c[c]c(F)cc1 + [H] (hydrogen atom),115.2

## C#CC(=O)C=CC(O)P(C)C

bond,radicals formed,bond dissociation enthalpy (kcal/mol)
C-C,[C]#C + CP(C)C(O)C=C[C]=O,115.5
C-C,C#C[C]=O + [CH]=CC(O)P(C)C,97.3
C-C,[CH]=CC(=O)C#C + CP(C)[CH]O,95.7
C-O,C#CC(=O)C=C[CH]P(C)C + [OH] (hydroxyl radical),74.1
C-P,C#CC(=O)C=C[CH]O + C[P]C,40.8
C-P,C#CC(=O)C=CC(O)[P]C + [CH3] (methyl radical),74.8
C-H,[C]#CC(=O)C=CC(O)P(C)C + [H] (hydrogen atom),131.5
C-H,C#CC(=O)[C]=CC(O)P(C)C + [H] (hydrogen atom),109.5
C-H,C#CC(=O)C=[C]C(O)P(C)C + [H] (hydrogen atom),106.6
C-H,C#CC(=O)C=C[C](O)P(C)C + [H] (hydrogen atom),67.0
O-H,C#CC(=O)C=CC([O])P(C)C + [H] (hydrogen atom),95.4
C-H,C#CC(=O)C=CC(O)P([CH2])C + [H] (hydrogen atom),97.2

## O=S(=O)(NCO)c1cccc(C(F)(F)F)c1

bond,radicals formed,bond dissociation enthalpy (kcal/mol)
N-S,O=[S](=O)c1cccc(C(F)(F)F)c1 + [NH]CO,76.3
C-N,[NH]S(=O)(=O)c1cccc(C(F)(F)F)c1 + [CH2]O,92.3
C-O,[CH2]NS(=O)(=O)c1cccc(C(F)(F)F)c1 + [OH] (hydroxyl radical),95.1
C-S,O=[S](=O)NCO + FC(F)(F)c1c[c]ccc1,86.1
C-C,O=S(=O)(NCO)c1c[c]ccc1 + F[C](F)F,109.6
C-F,O=S(=O)(NCO)c1cccc([C](F)F)c1 + [F] (fluorine atom),118.5
N-H,O=S(=O)([N]CO)c1cccc(C(F)(F)F)c1 + [H] (hydrogen atom),105.4
C-H,O=S(=O)(N[CH]O)c1cccc(C(F)(F)F)c1 + [H] (hydrogen atom),95.1
O-H,[O]CNS(=O)(=O)c1cccc(C(F)(F)F)c1 + [H] (hydrogen atom),107.7
C-H,O=S(=O)(NCO)c1[c]ccc(C(F)(F)F)c1 + [H] (hydrogen atom),115.1
C-H,O=S(=O)(NCO)c1c[c]cc(C(F)(F)F)c1 + [H] (hydrogen atom),113.9
C-H,O=S(=O)(NCO)c1cc[c]c(C(F)(F)F)c1 + [H] (hydrogen atom),114.6
C-H,O=S(=O)(NCO)c1[c]c(C(F)(F)F)ccc1 + [H] (hydrogen atom),115.9

## C=CC(N)C(=O)NCC(=O)O

bond,radicals formed,bond dissociation enthalpy (kcal/mol)
C-C,[CH]=C (vinyl radical) + N[CH]C(=O)NCC(=O)O,87.4
C-N,C=C[CH]C(=O)NCC(=O)O + [NH2] (amino radical),70.2
C-C,C=C[CH]N + O=[C]NCC(=O)O,67.8
C-N,C=CC(N)[C]=O + [NH]CC(=O)O,98.2
C-N,C=CC(N)C([NH])=O + [CH2]C(=O)O,94.5
C-C,[CH2]NC(=O)C(N)C=C + O=[C]O,85.2
C-O,C=CC(N)C(=O)NC[C]=O + [OH] (hydroxyl radical),109.9
C-H,[CH]=CC(N)C(=O)NCC(=O)O + [H] (hydrogen atom),112.0
C-H,C=[C]C(N)C(=O)NCC(=O)O + [H] (hydrogen atom),110.4
C-H,C=C[C](N)C(=O)NCC(=O)O + [H] (hydrogen atom),75.6
N-H,C=CC([NH])C(=O)NCC(=O)O + [H] (hydrogen atom),101.7
N-H,C=CC(N)C(=O)[N]CC(=O)O + [H] (hydrogen atom),110.1
C-H,C=CC(N)C(=O)N[CH]C(=O)O + [H] (hydrogen atom),84.6
O-H,C=CC(N)C(=O)NCC([O])=O + [H] (hydrogen atom),110.7

## O=C(O)NC(C(=O)O)c1ccco1

bond,radicals formed,bond dissociation enthalpy (kcal/mol)
C-O,O=[C]NC(C(=O)O)c1ccco1 + [OH] (hydroxyl radical),108.8
C-N,O=[C]O + [NH]C(C(=O)O)c1ccco1,101.4
C-N,[NH]C(=O)O + O=C(O)[CH]c1ccco1,73.6
C-C,O=C(O)N[CH]c1ccco1 + O=[C]O,69.7
C-O,O=[C]C(NC(=O)O)c1ccco1 + [OH] (hydroxyl radical),109.4
C-C,O=C(O)[CH]NC(=O)O + [c]1ccco1,92.9
O-H,[O]C(=O)NC(C(=O)O)c1ccco1 + [H] (hydrogen atom),111.3
N-H,O=C(O)[N]C(C(=O)O)c1ccco1 + [H] (hydrogen atom),111.1
C-H,O=C(O)N[C](C(=O)O)c1ccco1 + [H] (hydrogen atom),78.4
O-H,[O]C(=O)C(NC(=O)O)c1ccco1 + [H] (hydrogen atom),110.3
C-H,O=C(O)NC(C(=O)O)c1[c]cco1 + [H] (hydrogen atom),120.3
C-H,O=C(O)NC(C(=O)O)c1c[c]co1 + [H] (hydrogen atom),120.3
C-H,O=C(O)NC(C(=O)O)c1cc[c]o1 + [H] (hydrogen atom),120.3

## CCc1cccc2cc(O)[nH]c12

bond,radicals formed,bond dissociation enthalpy (kcal/mol)
C-C,[CH3] (methyl radical) + [CH2]c1cccc2cc(O)[nH]c12,76.8
C-C,[CH2]C (ethyl radical) + Oc1cc2ccc[c]c2[nH]1,103.4
C-O,CCc1cccc2c[c][nH]c12 + [OH] (hydroxyl radical),117.1
C-H,[CH2]Cc1cccc2cc(O)[nH]c12 + [H] (hydrogen atom),100.8
C-H,C[CH]c1cccc2cc(O)[nH]c12 + [H] (hydrogen atom),87.1
C-H,CCc1[c]ccc2cc(O)[nH]c12 + [H] (hydrogen atom),113.0
C-H,CCc1c[c]cc2cc(O)[nH]c12 + [H] (hydrogen atom),112.8
C-H,CCc1cc[c]c2cc(O)[nH]c12 + [H] (hydrogen atom),113.2
C-H,CCc1cccc2[c]c(O)[nH]c12 + [H] (hydrogen atom),120.6
O-H,CCc1cccc2cc([O])[nH]c12 + [H] (hydrogen atom),69.0
N-H,CCc1cccc2c1[N]C(O)=C2 + [H] (hydrogen atom),82.2